Tautomers (calculated, gas phase, 298.15 K, from a machine-learned potential, ±0.4 kcal/mol)

tautomer A: tautomer B; ΔH (A to B) (kcal/mol); ΔG (A to B) (kcal/mol); B at equilibrium (%)
- C#Cc1ccc[nH]c1=N: C#Cc1cccnc1N; -14.4; -14.4; >99
- C#Cc1ccc[nH]c1=S: C#Cc1cccnc1S; -3.3; -3.5; >99
- C=CC1=CC=CNC1=C: C=Cc1cccnc1C; -21.9; -22.1; >99
- C=c1ncccc1=CC: C=Cc1cccnc1C; -23.6; -24.0; >99
- C=CC1=NC=CCC1=O: C=Cc1ncccc1O; -20.1; -19.3; >99